## Bond dissociation enthalpy by substituent, calculated (isolated molecules, 298.15 K, from a machine-learned potential, ±0.5 kcal/mol)

substituent: molecule, product, bond dissociation enthalpy (kcal/mol)
- allyl: C=CCCC(N)c1cccs1, C=CCCC([NH])c1cccs1 + [H], 100.4
- methoxymethyl: COCCC(N)c1cccs1, COCCC([NH])c1cccs1 + [H], 100.5
- H: CC(N)c1cccs1, CC([NH])c1cccs1 + [H], 101.3
- 4-fluorophenyl: NC(Cc1ccc(F)cc1)c1cccs1, [NH]C(Cc1ccc(F)cc1)c1cccs1 + [H], 101.5
- 4-nitrophenyl: NC(Cc1ccc([N+](=O)[O-])cc1)c1cccs1, [NH]C(Cc1ccc([N+](=O)[O-])cc1)c1cccs1 + [H], 101.9
- isopropenyl: C=C(C)CC(N)c1cccs1, C=C(C)CC([NH])c1cccs1 + [H], 101.9
- cyano: N#CCC(N)c1cccs1, N#CCC([NH])c1cccs1 + [H], 102.4

- dihydroxyboryl: COC(C)(O)B(O)O, C[O] + C[C](O)B(O)O, 76.8
- phenyl: COC(C)(O)c1ccccc1, C[O] + C[C](O)c1ccccc1, 79.3
- mercapto: COC(C)(O)S, C[O] + C[C](O)S, 85.0
- trifluoromethyl: COC(C)(O)C(F)(F)F, C[O] + C[C](O)C(F)(F)F, 87.3
- cyclopropyl: COC(C)(O)C1CC1, C[O] + C[C](O)C1CC1, 89.1
- H: COC(C)O, C[O] + C[CH]O, 90.8
- acetoxy: COC(C)(O)OC(C)=O, C[O] + C[C](O)OC(C)=O, 92.5
- fluoro: COC(C)(O)F, C[O] + C[C](O)F, 96.4

- H: O=C(O)CCF, O=C(O)C[CH]F + [H], 100.3
- amino: NC(CF)C(=O)O, NC([CH]F)C(=O)O + [H], 100.3
- methyl: CC(CF)C(=O)O, CC([CH]F)C(=O)O + [H], 100.5
- carboxymethyl: O=C(O)CC(CF)C(=O)O, O=C(O)CC([CH]F)C(=O)O + [H], 100.8
- 4-aminophenyl: Nc1ccc(C(CF)C(=O)O)cc1, Nc1ccc(C([CH]F)C(=O)O)cc1 + [H], 101.3
- carboxy: O=C(O)C(CF)C(=O)O, O=C(O)C([CH]F)C(=O)O + [H], 101.7